Calculated acidities of C#Cc1cc(C)cc(CC)c1 (gas phase, 298.15 K, ±0.5 kcal/mol):

ion formed	atom	deprotonation enthalpy (kcal/mol)
[C-]#Cc1cc(C)cc(CC)c1	C	372.1